Conformers, calculated (gas phase, atoms numbered as in the SMILES, hydrogens last, ±0.1 kcal/mol):

CSc1ccc2ccc([N+](=O)[O-])nc2c1:

conformer: shape | energy above the lowest (kcal/mol)
1: C1-S2-C3-C4 -180°; C8-C9-N10-O11 -174° | 0.00
2: C1-S2-C3-C4 -1°; C8-C9-N10-O11 178° | 1.80

CSc1ccc2cccnc2c1:

1: C1-S2-C3-C4 180° | 0.00
2: C1-S2-C3-C4 -61° | 2.08

Cc1ccc2ccc(C(C)C)cc2n1:

1: C7-C8-C9-C10 -62° | 0.00
2: C7-C8-C9-C10 -118° | 0.41

Cc1ccc2ccc(C3CC3)cc2n1:

1: C7-C8-C9-C10 -35° | 0.00
2: C7-C8-C9-C10 -145° | 0.18
3: C7-C8-C9-C10 -160° | 0.85

Cc1ccc2ccc(CN)cc2n1:

1: C7-C8-C9-N10 -52°; C8-C9-N10-H23 -66° | 0.00
2: C7-C8-C9-N10 -74°; C8-C9-N10-H23 -56° | 0.24
3: C7-C8-C9-N10 -108°; C8-C9-N10-H23 60° | 1.47

Cc1ccc2ccc(CO)cc2n1:

1: C7-C8-C9-O10 -55°; C8-C9-O10-H23 -57° | 0.00
2: C7-C8-C9-O10 -45°; C8-C9-O10-H23 172° | 1.22